Geometry of C=C[C@H](Cl)OC(C)=N, C5H8ClNO, computed (isolated molecules, Å, at the energy minimum)

16
C=C[C@H](Cl)OC(C)=N C5H8ClNO
C -1.19 0.68 -2.77
C -0.14 0.82 -1.96
C -0.29 0.88 -0.48
Cl 0.21 2.51 0.10
O 0.55 -0.09 0.08
C 0.25 -0.51 1.35
C 1.29 -1.47 1.82
N -0.78 -0.09 1.94
H -2.20 0.61 -2.38
H -1.07 0.64 -3.84
H 0.87 0.90 -2.34
H -1.32 0.75 -0.14
H 1.32 -2.33 1.15
H 2.27 -0.99 1.79
H 1.08 -1.80 2.83
H -0.85 -0.50 2.86

Rotational constants (GHz): 2.428, 1.140, 0.921